Bond dissociation enthalpy by substituent, calculated (isolated molecules, 298.15 K, from a machine-learned potential, ±0.02 eV)

{"substituent": "methylthio", "molecule": "CSCCl", "product": "[CH2]SC + [Cl]", "bond_dissociation_enthalpy_ev": 3.296}
{"substituent": "fluoromethyl", "molecule": "FCCCl", "product": "[CH2]CF + [Cl]", "bond_dissociation_enthalpy_ev": 3.651}
{"substituent": "acetoxy", "molecule": "CC(=O)OCCl", "product": "[CH2]OC(C)=O + [Cl]", "bond_dissociation_enthalpy_ev": 3.508}
{"substituent": "bromo", "molecule": "ClCBr", "product": "[Cl] + [CH2]Br", "bond_dissociation_enthalpy_ev": 3.449}
{"substituent": "methoxymethyl", "molecule": "COCCCl", "product": "[CH2]COC + [Cl]", "bond_dissociation_enthalpy_ev": 3.677}
{"substituent": "formyl", "molecule": "O=CCCl", "product": "[CH2]C=O + [Cl]", "bond_dissociation_enthalpy_ev": 3.237}
{"substituent": "vinyl", "molecule": "C=CCCl", "product": "[CH2]C=C + [Cl]", "bond_dissociation_enthalpy_ev": 3.009}
{"substituent": "fluoro", "molecule": "FCCl", "product": "[CH2]F + [Cl]", "bond_dissociation_enthalpy_ev": 3.681}

{"substituent": "methyl", "molecule": "CC(N)c1ccccc1", "product": "CC(N)c1[c]cccc1 + [H]", "bond_dissociation_enthalpy_ev": 4.877}
{"substituent": "phenoxy", "molecule": "NC(Oc1ccccc1)c1ccccc1", "product": "NC(Oc1ccccc1)c1[c]cccc1 + [H]", "bond_dissociation_enthalpy_ev": 4.905}
{"substituent": "ethyl", "molecule": "CCC(N)c1ccccc1", "product": "CCC(N)c1[c]cccc1 + [H]", "bond_dissociation_enthalpy_ev": 4.880}
{"substituent": "hydroxy", "molecule": "NC(O)c1ccccc1", "product": "NC(O)c1[c]cccc1 + [H]", "bond_dissociation_enthalpy_ev": 4.886}
{"substituent": "methoxycarbonyl", "molecule": "COC(=O)C(N)c1ccccc1", "product": "COC(=O)C(N)c1[c]cccc1 + [H]", "bond_dissociation_enthalpy_ev": 4.901}
{"substituent": "amino", "molecule": "NC(N)c1ccccc1", "product": "NC(N)c1[c]cccc1 + [H]", "bond_dissociation_enthalpy_ev": 4.878}

{"substituent": "phenoxy", "molecule": "c1ccc(Oc2c[nH]c3ccccc23)cc1", "product": "[c]1ccc2c(Oc3ccccc3)c[nH]c2c1 + [H]", "bond_dissociation_enthalpy_ev": 4.899}
{"substituent": "ethyl", "molecule": "CCc1c[nH]c2ccccc12", "product": "CCc1c[nH]c2c[c]ccc12 + [H]", "bond_dissociation_enthalpy_ev": 4.895}
{"substituent": "formyl", "molecule": "O=Cc1c[nH]c2ccccc12", "product": "O=Cc1c[nH]c2c[c]ccc12 + [H]", "bond_dissociation_enthalpy_ev": 4.898}
{"substituent": "fluoro", "molecule": "Fc1c[nH]c2ccccc12", "product": "Fc1c[nH]c2c[c]ccc12 + [H]", "bond_dissociation_enthalpy_ev": 4.901}
{"substituent": "trifluoromethyl", "molecule": "FC(F)(F)c1c[nH]c2ccccc12", "product": "FC(F)(F)c1c[nH]c2c[c]ccc12 + [H]", "bond_dissociation_enthalpy_ev": 4.906}
{"substituent": "propargyl", "molecule": "C#CCc1c[nH]c2ccccc12", "product": "C#CCc1c[nH]c2c[c]ccc12 + [H]", "bond_dissociation_enthalpy_ev": 4.895}
{"substituent": "nitro", "molecule": "O=[N+]([O-])c1c[nH]c2ccccc12", "product": "O=[N+]([O-])c1c[nH]c2c[c]ccc12 + [H]", "bond_dissociation_enthalpy_ev": 4.911}
{"substituent": "acetoxy", "molecule": "CC(=O)Oc1c[nH]c2ccccc12", "product": "CC(=O)Oc1c[nH]c2c[c]ccc12 + [H]", "bond_dissociation_enthalpy_ev": 4.898}